Bond dissociation enthalpies, calculated (isolated molecules, 298.15 K, ±2 kJ/mol)

CCc1ccc2ccc(SC)cc2n1

bond: radicals formed, bond dissociation enthalpy (kJ/mol)
- C-C: [CH3] + [CH2]c1ccc2ccc(SC)cc2n1, 328.6
- C-C: [CH2]C + CSc1ccc2cc[c]nc2c1, 409.8
- C-S: CCc1ccc2cc[c]cc2n1 + C[S], 365.8
- C-S: CCc1ccc2ccc([S])cc2n1 + [CH3], 286.2
- C-H: [CH2]Cc1ccc2ccc(SC)cc2n1 + [H], 426.4
- C-H: C[CH]c1ccc2ccc(SC)cc2n1 + [H], 363.4
- C-H: CCc1[c]cc2ccc(SC)cc2n1 + [H], 472.3
- C-H: CCc1c[c]c2ccc(SC)cc2n1 + [H], 469.5
- C-H: CCc1ccc2[c]cc(SC)cc2n1 + [H], 471.6
- C-H: CCc1ccc2c[c]c(SC)cc2n1 + [H], 475.4
- C-H: [CH2]Sc1ccc2ccc(CC)nc2c1 + [H], 395.4
- C-H: CCc1ccc2ccc(SC)[c]c2n1 + [H], 478.9

N#CC1CN(Cc2ccccc2)CCO1

- C-C: [C]#N + [CH]1CN(Cc2ccccc2)CCO1, 483.4
- C-N: N#CC1C[N]CCO1 + [CH2]c1ccccc1, 298.8
- C-C: [CH2]N1CCOC(C#N)C1 + [c]1ccccc1, 405.1
- C-H: N#C[C]1CN(Cc2ccccc2)CCO1 + [H], 373.5
- C-H: N#CC1[CH]N(Cc2ccccc2)CCO1 + [H], 388.2
- C-H: N#CC1CN([CH]c2ccccc2)CCO1 + [H], 356.5
- C-H: N#CC1CN(Cc2[c]cccc2)CCO1 + [H], 471.0
- C-H: N#CC1CN(Cc2c[c]ccc2)CCO1 + [H], 471.7
- C-H: N#CC1CN(Cc2cc[c]cc2)CCO1 + [H], 472.2
- C-H: N#CC1CN(Cc2ccccc2)[CH]CO1 + [H], 391.1
- C-H: N#CC1CN(Cc2ccccc2)C[CH]O1 + [H], 411.9

N#CC(O)(CCO)Cc1ccncc1

- C-C: [C]#N + OCC[C](O)Cc1ccncc1, 469.5
- C-O: N#C[C](CCO)Cc1ccncc1 + [OH], 368.0
- C-C: N#C[C](O)Cc1ccncc1 + [CH2]CO, 343.1
- C-C: [CH2]C(O)(C#N)Cc1ccncc1 + [CH2]O, 382.3
- C-O: [CH2]CC(O)(C#N)Cc1ccncc1 + [OH], 402.5
- C-C: N#C[C](O)CCO + [CH2]c1ccncc1, 279.7
- C-C: [CH2]C(O)(C#N)CCO + [c]1ccncc1, 438.7
- O-H: N#CC([O])(CCO)Cc1ccncc1 + [H], 466.5
- C-H: N#CC(O)([CH]CO)Cc1ccncc1 + [H], 426.2
- C-H: N#CC(O)(C[CH]O)Cc1ccncc1 + [H], 396.5
- O-H: N#CC(O)(CC[O])Cc1ccncc1 + [H], 446.5
- C-H: N#CC(O)([CH]c1ccncc1)CCO + [H], 389.1
- C-H: N#CC(O)(CCO)Cc1[c]cncc1 + [H], 472.4
- C-H: N#CC(O)(CCO)Cc1c[c]ncc1 + [H], 448.4

O=C(O)CC1C=COC=C1

- C-O: O=[C]CC1C=COC=C1 + [OH], 457.2
- C-C: O=[C]O + [CH2]C1C=COC=C1, 393.1
- C-C: [CH2]C(=O)O + [CH]1C=COC=C1, 254.4
- O-H: [O]C(=O)CC1C=COC=C1 + [H], 460.7
- C-H: O=C(O)[CH]C1C=COC=C1 + [H], 397.8
- C-H: O=C(O)C[C]1C=COC=C1 + [H], 314.9
- C-H: O=C(O)CC1[C]=COC=C1 + [H], 473.7
- C-H: O=C(O)CC1C=[C]OC=C1 + [H], 475.2

CC(C)C(C)CCCc1ccccc1

- C-C: [CH3] + C[CH]C(C)CCCc1ccccc1, 363.0
- C-C: C[CH]C + C[CH]CCCc1ccccc1, 351.9
- C-C: CC(C)[CH]CCCc1ccccc1 + [CH3], 361.3
- C-C: C[CH]C(C)C + [CH2]CCc1ccccc1, 361.9
- C-C: [CH2]C(C)C(C)C + [CH2]Cc1ccccc1, 372.8
- C-C: [CH2]CC(C)C(C)C + [CH2]c1ccccc1, 324.0
- C-C: [CH2]CCC(C)C(C)C + [c]1ccccc1, 431.5
- C-H: [CH2]C(C)C(C)CCCc1ccccc1 + [H], 425.5
- C-H: C[C](C)C(C)CCCc1ccccc1 + [H], 398.9
- C-H: C[C](CCCc1ccccc1)C(C)C + [H], 404.0
- C-H: [CH2]C(CCCc1ccccc1)C(C)C + [H], 421.8
- C-H: CC(C)C(C)[CH]CCc1ccccc1 + [H], 411.8
- C-H: CC(C)C(C)C[CH]Cc1ccccc1 + [H], 412.1
- C-H: CC(C)C(C)CC[CH]c1ccccc1 + [H], 369.2
- C-H: CC(C)C(C)CCCc1[c]cccc1 + [H], 470.8
- C-H: CC(C)C(C)CCCc1c[c]ccc1 + [H], 470.3
- C-H: CC(C)C(C)CCCc1cc[c]cc1 + [H], 472.2

CN(C)C1CC(=O)N(C2CC2)C1

- C-N: [CH3] + C[N]C1CC(=O)N(C2CC2)C1, 329.8
- C-N: C[N]C + O=C1C[CH]CN1C1CC1, 329.5
- C-N: CN(C)C1C[N]C(=O)C1 + [CH]1CC1, 430.6
- C-H: [CH2]N(C)C1CC(=O)N(C2CC2)C1 + [H], 388.1
- C-H: CN(C)[C]1CC(=O)N(C2CC2)C1 + [H], 382.5
- C-H: CN(C)C1[CH]C(=O)N(C2CC2)C1 + [H], 405.1
- C-H: CN(C)C1CC(=O)N([C]2CC2)C1 + [H], 423.9
- C-H: CN(C)C1CC(=O)N(C2[CH]C2)C1 + [H], 458.6
- C-H: CN(C)C1[CH]N(C2CC2)C(=O)C1 + [H], 392.5

C=CC=C(C=O)c1ccc(OC)cc1

- C-C: [CH]=C + [CH]=C(C=O)c1ccc(OC)cc1, 494.6
- C-C: C=CC=[C]c1ccc(OC)cc1 + [CH]=O, 379.2
- C-C: C=CC=[C]C=O + COc1cc[c]cc1, 497.1
- C-O: C=CC=C(C=O)c1cc[c]cc1 + C[O], 427.8
- C-O: C=CC=C(C=O)c1ccc([O])cc1 + [CH3], 269.2
- C-H: [CH]=CC=C(C=O)c1ccc(OC)cc1 + [H], 468.0
- C-H: C=[C]C=C(C=O)c1ccc(OC)cc1 + [H], 398.8
- C-H: C=C[C]=C(C=O)c1ccc(OC)cc1 + [H], 430.1
- C-H: C=CC=C([C]=O)c1ccc(OC)cc1 + [H], 377.8
- C-H: C=CC=C(C=O)c1[c]cc(OC)cc1 + [H], 470.0
- C-H: C=CC=C(C=O)c1c[c]c(OC)cc1 + [H], 479.9
- C-H: [CH2]Oc1ccc(C(C=O)=CC=C)cc1 + [H], 408.9

N#CC=CP

- C-C: [C]#N + [CH]=CP, 545.9
- C-P: [CH]=CC#N + [PH2], 353.6
- C-H: N#C[C]=CP + [H], 439.6
- C-H: N#CC=[C]P + [H], 442.0
- P-H: N#CC=C[PH] + [H], 319.9